Geometry, calculated (isolated molecules, Å, at the energy minimum):

O=[N+]([O-])N1CCC(c2ccccc2)CC1, C11H14N2O2:

Rotational constants (GHz): 1.483, 0.315, 0.302

29
O=[N+]([O-])N1CCC(c2ccccc2)CC1
N -2.84 0.77 -0.22
H -1.07 -1.31 -0.60
H -2.06 1.18 -2.07
H 2.67 -2.76 1.63
H -0.83 0.21 1.57
N -3.43 -0.23 0.54
H -2.91 -0.37 -1.97
C 3.78 -0.20 -0.27
H -1.85 2.55 -0.11
H -0.41 -0.69 -2.11
H -0.02 1.76 1.40
C 2.56 0.40 -0.56
C 2.64 -1.88 1.02
H -2.53 2.00 1.43
H 2.53 1.29 -1.18
C -2.21 0.29 -1.46
C 1.43 -1.27 0.73
C 0.05 0.53 -0.38
C 1.37 -0.13 -0.06
H 0.26 1.40 -1.01
H 4.77 -1.81 0.75
H 0.52 -1.71 1.12
O -3.59 -0.01 1.73
H 4.69 0.23 -0.66
C -1.99 1.68 0.54
C -0.66 1.04 0.88
C -0.88 -0.39 -1.17
O -3.80 -1.24 -0.05
C 3.83 -1.34 0.52

CC(=O)Oc1ccc2ccc(C3CC3)nc2c1, C14H13NO2:

Rotational constants (GHz): 1.078, 0.233, 0.201

30
CC(=O)Oc1ccc2ccc(C3CC3)nc2c1
H 5.32 -1.50 -1.05
H 4.94 -1.78 -2.74
C 1.41 -0.96 -1.31
H -0.67 1.71 3.32
C 3.37 -2.27 -1.39
O 2.77 -1.05 -1.57
C -1.55 2.34 3.30
H -2.10 4.33 2.50
C -0.38 0.12 -0.13
N -0.75 1.03 0.82
H -4.09 0.64 0.61
C -1.31 -0.65 -0.86
C -2.43 2.17 2.09
H 5.26 -3.17 -1.67
C 0.49 -1.73 -2.06
O 2.79 -3.24 -1.00
C 1.00 -0.06 -0.37
C 4.82 -2.18 -1.74
H -2.04 2.52 4.25
C -2.68 -0.45 -0.59
C -0.85 -1.57 -1.83
H -3.43 -1.02 -1.13
H -0.73 3.49 1.61
C -2.04 1.19 1.05
H 1.72 0.52 0.19
C -3.05 0.46 0.37
C -1.59 3.41 2.27
H 0.86 -2.43 -2.79
H -1.57 -2.15 -2.39
H -3.49 2.28 2.24